Proton affinities of COc1c(C=O)cccc1Cc1ccccc1, computed (isolated molecules, 298.15 K, ±0.03 eV)

ion formed: atom; proton affinity (eV)
COc1c(C=[OH+])cccc1Cc1ccccc1: O; 9.238